# Conformers (calculated, isolated molecules, atoms numbered as in the SMILES, hydrogens last, ±0.4 kJ/mol)

## NC(=O)[C@@H]1C[C@H]2CCC[C@@H]2[C@H](CN[C@H]2NC[C@@H]3NCC[C@@H]3O2)C1

conformer  shape                                                                                                                                                                                                                                        relative energy (kJ/mol)
1          H24-N1-C2-O3 10°; N1-C2-C4-C5 -177°; C10-C11-C12-N13 73°; C11-C12-N13-C14 166°; C12-N13-C14-N15 59°; C2 on C4 axial; C7 on C6 equatorial; C9 on C10 equatorial; C12 on C11 axial; N13 on C14 axial; N18 on C17 axial; C20 on C21 equatorial  0.00
2          H24-N1-C2-O3 0°; N1-C2-C4-C5 -19°; C10-C11-C12-N13 -179°; C11-C12-N13-C14 -163°; C12-N13-C14-N15 74°; hydrogen bond N13-H···O3 2.11 Å                                                                                                        2.62
3          H24-N1-C2-O3 20°; N1-C2-C4-C5 -176°; C10-C11-C12-N13 -66°; C11-C12-N13-C14 -158°; C12-N13-C14-N15 165°; hydrogen bond N15-H···O3 2.20 Å                                                                                                      11.15
4          H24-N1-C2-O3 7°; N1-C2-C4-C5 157°; C10-C11-C12-N13 -176°; C11-C12-N13-C14 179°; C12-N13-C14-N15 68°; hydrogen bond N1-H···N13 2.08 Å                                                                                                         18.61
5          H24-N1-C2-O3 3°; N1-C2-C4-C5 -15°; C10-C11-C12-N13 79°; C11-C12-N13-C14 54°; C12-N13-C14-N15 58°                                                                                                                                             20.77

## NC(=O)[C@@H]1C[C@H]2CCC[C@@H]2c2cc(C(F)(F)F)nnc21

conformer  shape                                                                                       relative energy (kJ/mol)
1          H21-N1-C2-O3 10°; N1-C2-C4-C5 -172°; C12-C13-C14-F15 119°; hydrogen bond N1-H···N19 2.14 Å  0.00
2          H21-N1-C2-O3 10°; N1-C2-C4-C5 -173°; C12-C13-C14-F15 7°; hydrogen bond N1-H···N19 2.12 Å    0.07

## NC(=O)[C@@H]1C[C@@H]2CCC[C@H]2c2ccncc2N1

conformer  shape                                                                 relative energy (kJ/mol)
1          H18-N1-C2-O3 173°; N1-C2-C4-C5 -47°; hydrogen bond N17-H···O3 2.05 Å  0.00
2          H18-N1-C2-O3 167°; N1-C2-C4-C5 96°                                    1.43
3          H18-N1-C2-O3 163°; N1-C2-C4-C5 150°                                   9.92
4          H18-N1-C2-O3 -161°; N1-C2-C4-C5 -174°                                 11.72

## NC(=O)[C@@H]1C[C@H]2CCC[C@H]2c2ccncc2N1

conformer  shape                                 relative energy (kJ/mol)
1          H18-N1-C2-O3 5°; N1-C2-C4-C5 113°     0.00
2          H18-N1-C2-O3 -167°; N1-C2-C4-C5 -31°  5.41
3          H18-N1-C2-O3 163°; N1-C2-C4-C5 142°   7.80